Tautomeric equilibria (calculated, isolated molecules, 298.15 K, ±1.5 kJ/mol):

| tautomer A | tautomer B | ΔH (A to B) (kJ/mol) | ΔG (A to B) (kJ/mol) | B at equilibrium (%) |
| --- | --- | --- | --- | --- |
| NC(O)=CC=C(O)O | NC(=O)CCC(=O)O | -182 | -181 | >99 |
| NC(O)=CCC(=O)O | NC(=O)CCC(=O)O | -90 | -91 | >99 |
| NC(=O)CC=C(O)O | NC(=O)CCC(=O)O | -86 | -87 | >99 |
| N=C(O)CC=C(O)O | NC(=O)CCC(=O)O | -151 | -152 | >99 |
| CC=C(O)NCCl | CCC(=O)NCCl | -94 | -94 | >99 |
| CCC(O)=NCCl | CCC(=O)NCCl | -54 | -57 | >99 |
| N=c1[nH]nc(CN)o1 | NCc1nnc(N)o1 | -24 | -24 | >99 |
| C=NOC(O)=CC(=C)C | C=NOC(=O)CC(=C)C | -73 | -74 | >99 |
| CN(C)N=C(N)S | CN(C)NC(N)=S | -36 | -39 | >99 |
| CN(C)NC(=N)S | CN(C)NC(N)=S | -56 | -59 | >99 |
| NCc1ccc(=S)[nH]n1 | NCc1ccc(S)nn1 | 21 | 19 | <1 |